Calculated forces (±0.009 eV/Å), one bond to hydrogen stretched or pressed. Atoms in the order of the SMILES, hydrogens last

molecule	bond	relaxed length (Å)	length (Å)	force on H, away from its neighbour (eV/Å)	energy above the relaxed shape (eV)
C=C[C@@H](CN)CC(C)=O	C6–H18	1.094	0.964	6.211	0.358
O=C(O)CC[C@@H](Br)Cc1ccccc1	C5–H19	1.093	1.201	-2.605	0.157